Isomers, computed (gas phase, 298.15 K)

C6H12FOPS (±1.9 kJ/mol)

| isomer | relative enthalpy (kJ/mol) |
| --- | --- |
| CP(C)[C@@H]1SCOC[C@H]1F | 61 |
| CP(C)CC(=O)SCCF | 0 |

C10H12N2O2 (±1 kJ/mol)

| isomer | relative enthalpy (kJ/mol) |
| --- | --- |
| Nc1ccc([C@@H]2CC[C@@H]2[N+](=O)[O-])cc1 | 6 |
| Nc1ccc([C@@H]2CC[C@H]2[N+](=O)[O-])cc1 | 0 |

C12H16O3 (±3 kJ/mol)

| isomer | relative enthalpy (kJ/mol) |
| --- | --- |
| COCC[C@@H](OC(C)=O)c1ccccc1 | 1 |
| COC[C@@H](OC(C)=O)c1ccc(C)cc1 | 0 |